## Conformers (computed, gas phase, atoms numbered as in the SMILES, hydrogens last, machine-learned potential, ±0.004 eV)

### C=C(CO/C=C/OC(C)=O)SC

conformer,shape,ΔE (eV)
1,C1-C2-C3-O4 -17°; C2-C3-O4-C5 -79°; C3-O4-C5-C6 5°; C5-C6-O7-C8 -178°; C6-O7-C8-C9 179°,0.000
2,C1-C2-C3-O4 -123°; C2-C3-O4-C5 -177°; C3-O4-C5-C6 -1°; C5-C6-O7-C8 -174°; C6-O7-C8-C9 -179°,0.011
3,C1-C2-C3-O4 6°; C2-C3-O4-C5 180°; C3-O4-C5-C6 1°; C5-C6-O7-C8 180°; C6-O7-C8-C9 180°,0.016
4,C1-C2-C3-O4 -8°; C2-C3-O4-C5 -81°; C3-O4-C5-C6 7°; C5-C6-O7-C8 178°; C6-O7-C8-C9 179°,0.044
5,C1-C2-C3-O4 125°; C2-C3-O4-C5 178°; C3-O4-C5-C6 2°; C5-C6-O7-C8 -173°; C6-O7-C8-C9 -178°,0.051

### C=C(CO/C=C/OC(F)(F)F)[C@H]1CO1

conformer,shape,ΔE (eV)
1,C1-C2-C3-O4 125°; C2-C3-O4-C5 177°; C3-O4-C5-C6 3°; C5-C6-O7-C8 121°; C6-O7-C8-F9 176°,0.000
2,C1-C2-C3-O4 127°; C2-C3-O4-C5 -66°; C3-O4-C5-C6 160°; C5-C6-O7-C8 -122°; C6-O7-C8-F9 -58°,0.035
3,C1-C2-C3-O4 0°; C2-C3-O4-C5 179°; C3-O4-C5-C6 2°; C5-C6-O7-C8 120°; C6-O7-C8-F9 177°,0.040
4,C1-C2-C3-O4 121°; C2-C3-O4-C5 178°; C3-O4-C5-C6 -1°; C5-C6-O7-C8 -120°; C6-O7-C8-F9 -177°,0.058
5,C1-C2-C3-O4 -23°; C2-C3-O4-C5 -75°; C3-O4-C5-C6 3°; C5-C6-O7-C8 180°; C6-O7-C8-F9 179°,0.079

### C=C(CO/C=C/OC(F)(F)F)CC(=O)O

conformer,shape,ΔE (eV)
1,C1-C2-C3-O4 -133°; C2-C3-O4-C5 -177°; C3-O4-C5-C6 -3°; C5-C6-O7-C8 -118°; C6-O7-C8-F9 -177°,0.000
2,C1-C2-C3-O4 -144°; C2-C3-O4-C5 73°; C3-O4-C5-C6 -4°; C5-C6-O7-C8 -124°; C6-O7-C8-F9 -178°,0.008
3,C1-C2-C3-O4 -9°; C2-C3-O4-C5 178°; C3-O4-C5-C6 -2°; C5-C6-O7-C8 -121°; C6-O7-C8-F9 -177°,0.040
4,C1-C2-C3-O4 -13°; C2-C3-O4-C5 -77°; C3-O4-C5-C6 3°; C5-C6-O7-C8 -119°; C6-O7-C8-F9 -57°,0.059
5,C1-C2-C3-O4 6°; C2-C3-O4-C5 82°; C3-O4-C5-C6 -6°; C5-C6-O7-C8 3°; C6-O7-C8-F9 179°,0.099

### C=C(CO/C=C/OC(F)(F)F)c1ccc(C)cc1

conformer,shape,ΔE (eV)
1,C1-C2-C3-O4 -141°; C2-C3-O4-C5 65°; C3-O4-C5-C6 5°; C5-C6-O7-C8 119°; C6-O7-C8-F9 58°,0.000
2,C1-C2-C3-O4 -125°; C2-C3-O4-C5 -175°; C3-O4-C5-C6 -3°; C5-C6-O7-C8 -122°; C6-O7-C8-F9 -58°,0.016
3,C1-C2-C3-O4 125°; C2-C3-O4-C5 177°; C3-O4-C5-C6 -1°; C5-C6-O7-C8 -123°; C6-O7-C8-F9 -58°,0.018
4,C1-C2-C3-O4 -15°; C2-C3-O4-C5 -77°; C3-O4-C5-C6 5°; C5-C6-O7-C8 -119°; C6-O7-C8-F9 -177°,0.024

### C=C(CO/C=C\OC(F)(F)F)c1ccc(C)cc1

conformer,shape,ΔE (eV)
1,C1-C2-C3-O4 -135°; C2-C3-O4-C5 60°; C3-O4-C5-C6 -145°; C5-C6-O7-C8 142°; C6-O7-C8-F9 -59°,0.000
2,C1-C2-C3-O4 -132°; C2-C3-O4-C5 61°; C3-O4-C5-C6 178°; C5-C6-O7-C8 173°; C6-O7-C8-F9 -61°,0.028
3,C1-C2-C3-O4 -109°; C2-C3-O4-C5 67°; C3-O4-C5-C6 175°; C5-C6-O7-C8 -145°; C6-O7-C8-F9 -59°,0.029
4,C1-C2-C3-O4 -16°; C2-C3-O4-C5 -75°; C3-O4-C5-C6 -2°; C5-C6-O7-C8 144°; C6-O7-C8-F9 -62°,0.035
5,C1-C2-C3-O4 -7°; C2-C3-O4-C5 -78°; C3-O4-C5-C6 166°; C5-C6-O7-C8 -151°; C6-O7-C8-F9 -60°,0.040

### C=C(CO/C=C/OC)B(O)O

conformer,shape,ΔE (eV)
1,C1-C2-C3-O4 -133°; C2-C3-O4-C5 70°; C3-O4-C5-C6 136°; C5-C6-O7-C8 2°; C1-C2-B9-O10 -14°,0.000
2,C1-C2-C3-O4 -127°; C2-C3-O4-C5 71°; C3-O4-C5-C6 132°; C5-C6-O7-C8 1°; C1-C2-B9-O10 -23°,0.120
3,C1-C2-C3-O4 -128°; C2-C3-O4-C5 -173°; C3-O4-C5-C6 -130°; C5-C6-O7-C8 -2°; C1-C2-B9-O10 -27°,0.131
4,C1-C2-C3-O4 -136°; C2-C3-O4-C5 77°; C3-O4-C5-C6 -1°; C5-C6-O7-C8 1°; C1-C2-B9-O10 -15°,0.151